## Calculated geometry and vibrations of CP(C)/N=C\C=C/c1ccc(C(F)(F)F)cc1, C12H13F3NP (gas phase, Å, at the energy minimum)

30
CP(C)/N=C\C=C/c1ccc(C(F)(F)F)cc1 C12H13F3NP
C 1.050 -2.958 2.334
P 1.909 -3.449 0.787
C 3.603 -3.601 1.446
N 2.098 -1.914 0.019
C 1.101 -1.273 -0.466
C -0.292 -1.723 -0.494
C -1.367 -0.941 -0.701
C -1.391 0.524 -0.793
C -0.538 1.340 -0.041
C -0.595 2.721 -0.159
C -1.513 3.305 -1.025
C -1.599 4.800 -1.101
F -2.194 5.215 -2.222
F -2.301 5.305 -0.075
F -0.389 5.369 -1.054
C -2.386 2.512 -1.762
C -2.326 1.132 -1.637
H 1.098 -3.789 3.038
H 0.003 -2.737 2.138
H 1.526 -2.084 2.780
H 4.298 -3.720 0.618
H 3.665 -4.488 2.078
H 3.883 -2.720 2.022
H 1.314 -0.322 -0.952
H -0.442 -2.794 -0.403
H -2.328 -1.428 -0.824
H 0.152 0.893 0.660
H 0.068 3.343 0.424
H -3.104 2.970 -2.425
H -3.004 0.513 -2.209

Frequencies (harmonic, cm-1): 6, 24, 32, 42, 77, 96, 127, 159, 180, 207, 218, 221, 236, 266, 282, 308, 345, 393, 412, 418, 480, 510, 555, 584, 606, 617, 640, 657, 698, 714, 729, 747, 773, 794, 828, 835, 859, 872, 883, 906, 966, 973, 983, 998, 1005, 1036, 1080, 1094, 1132, 1179, 1205, 1208, 1211, 1253, 1311, 1327, 1332, 1345, 1358, 1378, 1431, 1449, 1460, 1465, 1470, 1481, 1555, 1613, 1630, 1665, 1668, 3028, 3034, 3086, 3117, 3125, 3131, 3138, 3139, 3160, 3185, 3196, 3211, 3216
Zero-point energy: 594.3 kJ/mol
Entropy at 298.15 K (vibrations below 60 cm^-1 counted as 60): 560.2 J/(mol K)
Rotational constants (GHz): 1.170, 0.134, 0.128